Tautomeric equilibria (computed, isolated molecules, 298.15 K, ±0.4 kcal/mol):

tautomer A	tautomer B	ΔH (A to B) (kcal/mol)	ΔG (A to B) (kcal/mol)
O=C1OCC1C1CC1	OC1=C(C2CC2)CO1	31.9	30.9
CC(=O)C1COOO1	CC(O)=C1COOO1	10.8	10.8
CC(=O)C1COOO1	C=C(O)C1COOO1	10.3	10.8